Effects of one substituent, computed (isolated molecules, 298.15 K, ±2 kJ/mol)

**Bond dissociation enthalpy**

substituent,molecule,product,bond dissociation enthalpy (kJ/mol)
H,CC(Br)CN,CC(Br)[CH]N + [H],365
fluoro,NCC(Br)CF,N[CH]C(Br)CF + [H],363
propynyl,CC#CCC(Br)CN,CC#CCC(Br)[CH]N + [H],367
isopropyl,CC(C)CC(Br)CN,CC(C)CC(Br)[CH]N + [H],366
dimethylamino,CN(C)CC(Br)CN,CN(C)CC(Br)[CH]N + [H],370
methoxycarbonyl,COC(=O)CC(Br)CN,COC(=O)CC(Br)[CH]N + [H],365

**Deprotonation enthalpy**

substituent,molecule,product,deprotonation enthalpy (kJ/mol)
benzyl,COCNC(=O)NCc1ccccc1,COC[N-]C(=O)NCc1ccccc1,1479
cyanomethyl,COCNC(=O)NCC#N,COC[N-]C(=O)NCC#N,1457
aminomethyl,COCNC(=O)NCN,COC[N-]C(=O)NCN,1487
chloromethyl,COCNC(=O)NCCl,COC[N-]C(=O)NCCl,1450
ethyl,CCNC(=O)NCOC,CCNC(=O)[N-]COC,1496
H,COCNC(N)=O,COC[N-]C(N)=O,1496
propargyl,C#CCNC(=O)NCOC,C#CCNC(=O)[N-]COC,1480
carboxymethyl,COCNC(=O)NCC(=O)O,COC[N-]C(=O)NCC(=O)O,1417
2-oxopropyl,COCNC(=O)NCC(C)=O,COC[N-]C(=O)NCC(C)=O,1468

**Proton affinity**

substituent,molecule,product,proton affinity (kJ/mol)
oxiranyl,O=C(O)CCC(=O)CC1CO1,O=C(O)CCC(=[OH+])CC1CO1,892
H,CC(=O)CCC(=O)O,CC(=[OH+])CCC(=O)O,875
bromo,O=C(O)CCC(=O)CBr,O=C(O)CCC(=[OH+])CBr,859
carboxymethyl,O=C(O)CCC(=O)CCC(=O)O,O=C(O)CCC(=[OH+])CCC(=O)O,897
hydroxy,O=C(O)CCC(=O)CO,O=C(O)CCC(=[OH+])CO,854
benzyl,O=C(O)CCC(=O)CCc1ccccc1,O=C(O)CCC(=[OH+])CCc1ccccc1,899
trimethylsilyl,C[Si](C)(C)CC(=O)CCC(=O)O,C[Si](C)(C)CC(=[OH+])CCC(=O)O,910